Calculated geometry (isolated molecules, Å, at the energy minimum)

CS(=O)(=O)[C@H]1CC[C@H](O)C[C@@H]1C(N)=O, C8H15NO4S:

Rotational constants (GHz): 0.884, 0.499, 0.369

29
CS(=O)(=O)[C@H]1CC[C@H](O)C[C@@H]1C(N)=O
C 2.2936 0.2687 2.1957
S 2.1712 0.4805 0.4461
O 2.6575 -0.7169 -0.1911
O 2.7793 1.7407 0.1317
C 0.4027 0.6036 0.1097
C 0.2066 1.4942 -1.1174
C -1.2757 1.6246 -1.4491
C -1.9106 0.2641 -1.6771
O -3.2843 0.3695 -2.0138
C -1.7061 -0.6289 -0.4651
C -0.2236 -0.7786 -0.1091
C -0.1155 -1.6470 1.1344
N 0.6503 -2.7587 1.0057
O -0.7048 -1.3606 2.1627
H 1.9504 1.1799 2.6770
H 1.7114 -0.5877 2.5219
H 3.3534 0.1146 2.3871
H -0.0396 1.0725 0.9935
H 0.6537 2.4687 -0.9367
H 0.7384 1.0535 -1.9650
H -1.7958 2.1199 -0.6220
H -1.4117 2.2430 -2.3357
H -1.4467 -0.2016 -2.5498
H -3.7488 0.7362 -1.2573
H -2.1393 -1.6112 -0.6564
H -2.2276 -0.2033 0.3972
H 0.3042 -1.2542 -0.9374
H 0.8081 -3.3020 1.8367
H 1.3491 -2.7835 0.2838

CS(=O)(=O)[C@H]1CC[C@@H](O)C[C@H]1C(N)=O, C8H15NO4S:

Rotational constants (GHz): 0.802, 0.597, 0.426

29
CS(=O)(=O)[C@H]1CC[C@@H](O)C[C@H]1C(N)=O
C -0.8078 2.9879 0.9782
S -1.0269 1.5838 -0.0676
O -2.4391 1.3998 -0.2595
O -0.1799 1.7538 -1.2202
C -0.3932 0.1937 0.9236
C -1.4131 -0.9420 0.9848
C -1.5102 -1.7090 -0.3293
C -0.1533 -2.2468 -0.7456
O -0.2233 -3.0011 -1.9445
C 0.8623 -1.1186 -0.8722
C 0.9671 -0.3125 0.4224
C 1.9935 0.8143 0.4341
N 2.9273 0.8084 -0.5459
O 2.0064 1.6290 1.3427
H -1.4398 2.8711 1.8544
H -1.1351 3.8399 0.3865
H 0.2422 3.0649 1.2453
H -0.2523 0.6264 1.9142
H -2.3875 -0.5502 1.2672
H -1.0878 -1.6211 1.7777
H -2.2121 -2.5368 -0.2314
H -1.8915 -1.0457 -1.1115
H 0.1958 -2.9570 0.0089
H -0.6229 -2.4456 -2.6188
H 0.5586 -0.4639 -1.6924
H 1.8281 -1.5617 -1.1196
H 1.3177 -0.9934 1.2081
H 2.7484 0.3201 -1.4028
H 3.5284 1.6126 -0.5867

CS(=O)(=O)[C@H]1CC[C@@H](O)C[C@@H]1C(N)=O, C8H15NO4S:

Rotational constants (GHz): 0.826, 0.560, 0.412

29
CS(=O)(=O)[C@H]1CC[C@@H](O)C[C@@H]1C(N)=O
C 2.7892 -1.4525 -0.4919
S 1.0750 -1.7663 -0.7834
O 0.9570 -2.2274 -2.1371
O 0.5783 -2.5894 0.2893
C 0.2744 -0.1542 -0.6632
C -0.9558 -0.1622 -1.5709
C -1.6686 1.1835 -1.5076
C -2.0483 1.5565 -0.0815
O -2.9805 0.6285 0.4684
C -0.8322 1.5317 0.8225
C -0.1178 0.1769 0.7810
C 1.0957 0.2561 1.6912
N 1.1371 -0.6634 2.6861
O 1.9533 1.1111 1.5409
H 3.1722 -0.8400 -1.3029
H 3.2596 -2.4333 -0.5019
H 2.9320 -0.9630 0.4665
H 1.0102 0.5714 -1.0230
H -1.6317 -0.9541 -1.2438
H -0.6556 -0.3921 -2.5904
H -1.0226 1.9676 -1.9117
H -2.5635 1.1565 -2.1336
H -2.4788 2.5622 -0.0677
H -3.7718 0.6355 -0.0738
H -0.1306 2.3095 0.5177
H -1.1404 1.7450 1.8464
H -0.7989 -0.5982 1.1304
H 0.5971 -1.5053 2.5905
H 1.9662 -0.6904 3.2535

CS[C@H]1C[C@H](C(C)(C)C)CC[C@H]1C(C)=O, C13H24OS:

Rotational constants (GHz): 0.853, 0.341, 0.284

39
CS[C@H]1C[C@H](C(C)(C)C)CC[C@H]1C(C)=O
C -2.5165 -2.3630 -0.6221
S -2.5068 -0.6090 -0.2149
C -1.0858 -0.5815 0.9264
C 0.2576 -0.7958 0.2278
C 0.6397 0.3579 -0.7017
C 1.9422 0.0972 -1.4996
C 3.1585 -0.0858 -0.5913
C 2.2078 1.2710 -2.4452
C 1.7761 -1.1581 -2.3606
C 0.6439 1.6594 0.1044
C -0.7021 1.9097 0.7787
C -1.0824 0.7510 1.6877
C -2.3818 1.0008 2.4409
C -2.8850 -0.1078 3.3321
O -2.9720 2.0540 2.3488
H -2.5568 -2.9682 0.2825
H -3.4148 -2.5436 -1.2073
H -1.6493 -2.6422 -1.2163
H -1.2530 -1.4002 1.6308
H 1.0163 -0.9025 1.0108
H 0.2296 -1.7412 -0.3129
H -0.1585 0.4450 -1.4485
H 3.0462 -0.9478 0.0666
H 4.0505 -0.2499 -1.1978
H 3.3371 0.7950 0.0254
H 2.4571 2.1827 -1.9047
H 3.0475 1.0382 -3.1014
H 1.3364 1.4722 -3.0708
H 2.6377 -1.2761 -3.0192
H 0.8829 -1.0852 -2.9842
H 1.7004 -2.0630 -1.7591
H 0.8787 2.5066 -0.5387
H 1.4244 1.6148 0.8712
H -0.6768 2.8296 1.3614
H -1.4795 2.0456 0.0237
H -0.3089 0.6466 2.4618
H -3.3045 -0.8984 2.7088
H -2.0753 -0.5381 3.9214
H -3.6607 0.2803 3.9847